**Heats of reaction (computed, gas phase, 298.15 K, from a machine-learned potential, ±0.8 kcal/mol)**

{"reaction": "COC(O)(CSC)c1ccc(C)cc1 + O[N+](=O)[O-] (nitric acid) → COC(O)(CSC)c1ccc(C)c([N+](=O)[O-])c1 + O (water)", "type": "nitration of the aromatic ring with nitric acid", "heat_of_reaction_kcal_per_mol": -29.0, "delta_g_kcal_per_mol": -26.6, "log10_k": 19.5}
{"reaction": "COC(O)(CSC)c1ccc(C)cc1 + C (methane) → COC(C)(O)c1ccc(C)cc1 + CSC (dimethyl sulfide)", "type": "exchange of groups with methane", "heat_of_reaction_kcal_per_mol": 5.9, "delta_g_kcal_per_mol": 3.7, "log10_k": -2.7}
{"reaction": "COC(O)(CSC)c1ccc(C)cc1 + ClCl (chlorine) → COC(O)(CSCCl)c1ccc(C)cc1 + Cl (hydrogen chloride)", "type": "chlorination of a saturated carbon", "heat_of_reaction_kcal_per_mol": -25.6, "delta_g_kcal_per_mol": -24.8, "log10_k": 18.2}
{"reaction": "COC(O)(CSC)c1ccc(C)cc1 + O[N+](=O)[O-] (nitric acid) → COC(O)(CSC)c1ccc(C)cc1[N+](=O)[O-] + O (water)", "type": "nitration of the aromatic ring with nitric acid", "heat_of_reaction_kcal_per_mol": -22.0, "delta_g_kcal_per_mol": -20.0, "log10_k": 14.7}
{"reaction": "COC(O)(CSC)c1ccc(C)cc1 + C (methane) → CCSC + COC(O)c1ccc(C)cc1", "type": "exchange of groups with methane", "heat_of_reaction_kcal_per_mol": 10.4, "delta_g_kcal_per_mol": 7.2, "log10_k": -5.3}
{"reaction": "COC(O)(CSC)c1ccc(C)cc1 + ClCl (chlorine) → COC(O)(CSC)c1ccc(C)c(Cl)c1 + Cl (hydrogen chloride)", "type": "chlorination of the aromatic ring", "heat_of_reaction_kcal_per_mol": -30.4, "delta_g_kcal_per_mol": -29.0, "log10_k": 21.3}
{"reaction": "COC(O)(CSC)c1ccc(C)cc1 + ClCl (chlorine) → COC(O)(CSC)c1ccc(C)cc1Cl + Cl (hydrogen chloride)", "type": "chlorination of the aromatic ring", "heat_of_reaction_kcal_per_mol": -27.1, "delta_g_kcal_per_mol": -26.0, "log10_k": 19.1}
{"reaction": "COC(O)(CSC)c1ccc(C)cc1 + ClCl (chlorine) → COC(O)(c1ccc(C)cc1)C(Cl)SC + Cl (hydrogen chloride)", "type": "chlorination of a saturated carbon", "heat_of_reaction_kcal_per_mol": -25.3, "delta_g_kcal_per_mol": -24.3, "log10_k": 17.8}